## Bonds broken and formed, calculated (gas phase, 298.15 K, bond dissociation enthalpies in kcal/mol, ±0.5 kcal/mol)

N#CC(O)CC1CO1 + CCl (chloromethane) -> C (methane) + N#CC(O)CC1(Cl)CO1; broken H-C in N#CC(O)CC1CO1 102.6, C-Cl in CCl (chloromethane) 83.6; formed H-C in C (methane) 104.7, C-Cl in N#CC(O)CC1(Cl)CO1 87.2; ΔH 186.2 - 191.9 = -5.7 kcal/mol

N#CC(O)C[N+](=O)[O-] + OO (hydrogen peroxide) -> O (water) + N#CC(O)(O)C[N+](=O)[O-]; broken H-C in N#CC(O)C[N+](=O)[O-] 86.0, O-O in OO (hydrogen peroxide) 50.1; formed H-O in O (water) 118.6, C-O in N#CC(O)(O)C[N+](=O)[O-] 87.7; ΔH 136.1 - 206.3 = -70.2 kcal/mol

N#CCC(O)C#N + [H][H] (hydrogen) -> O (water) + N#CCCC#N; broken O-C in N#CCC(O)C#N 85.8, H-H in [H][H] (hydrogen) 104.1; formed O-H in O (water) 118.6, C-H in N#CCCC#N 94.5; ΔH 189.9 - 213.1 = -23.2 kcal/mol